**Proton affinities (computed, gas phase, 298.15 K, ±0.03 eV)**

Cc1cccc(NC(=O)CS)c1

ion formed,atom,proton affinity (eV)
Cc1cccc(NC(=[OH+])CS)c1,O,9.221

N#CCC(=O)Nc1cccc(-c2ccccc2)c1

ion formed,atom,proton affinity (eV)
N#CCC(=[OH+])Nc1cccc(-c2ccccc2)c1,O,8.933
[NH+]#CCC(=O)Nc1cccc(-c2ccccc2)c1,N,8.172

N#CCC(=O)Nc1cccc(Br)c1

ion formed,atom,proton affinity (eV)
N#CCC(=[OH+])Nc1cccc(Br)c1,O,8.606
[NH+]#CCC(=O)Nc1cccc(Br)c1,N,8.068

N#CCC(=O)Nc1cccc(C(=O)O)c1

ion formed,atom,proton affinity (eV)
N#CCC(=O)Nc1cccc(C(O)=[OH+])c1,O,8.690
N#CCC(=[OH+])Nc1cccc(C(=O)O)c1,O,8.638
[NH+]#CCC(=O)Nc1cccc(C(=O)O)c1,N,8.106
N#CCC(=O)Nc1cccc(C(=O)[OH2+])c1,O,8.019

N#CCC(=O)Nc1cccc(C(F)(F)F)c1

ion formed,atom,proton affinity (eV)
N#CCC(=[OH+])Nc1cccc(C(F)(F)F)c1,O,8.459
[NH+]#CCC(=O)Nc1cccc(C(F)(F)F)c1,N,8.023

N#CCC(=O)Nc1cccc(C=O)c1

ion formed,atom,proton affinity (eV)
N#CCC(=[OH+])Nc1cccc(C=O)c1,O,8.695
N#CCC(=O)Nc1cccc(C=[OH+])c1,O,8.665
[NH+]#CCC(=O)Nc1cccc(C=O)c1,N,8.077